Reaction thermochemistry (computed, isolated molecules, 298.15 K, from a machine-learned potential, ±0.03 eV)

reaction: type, ΔH (eV), ΔG (eV)
CSCOC(=O)CCN + ClCl (chlorine) → CSCOC(=O)C(Cl)CN + Cl (hydrogen chloride): chlorination of a saturated carbon, -1.160, -1.127
CSCOC(=O)CCN + ClCl (chlorine) → NCCC(=O)OCSCCl + Cl (hydrogen chloride): chlorination of a saturated carbon, -1.179, -1.120
CSCOC(=O)CCO + ClCl (chlorine) → CSCOC(=O)CC(O)Cl + Cl (hydrogen chloride): chlorination of a saturated carbon, -1.465, -1.415
CSCOC(=O)CCO + C (methane) → CCO (ethanol) + CSCOC(C)=O: exchange of groups with methane, 0.171, 0.039
CSCOC(=O)CN + ClCl (chlorine) → CSC(Cl)OC(=O)CN + Cl (hydrogen chloride): chlorination of a saturated carbon, -1.210, -1.184
CSCOC(=O)CN + OO (hydrogen peroxide) → CS(=O)COC(=O)CN + O (water): oxidation of the sulfur atom with hydrogen peroxide, -2.118, -2.057
CSCOC(=O)CO + C (methane) → CO (methanol) + CSCOC(C)=O: exchange of groups with methane, 0.222, 0.113
CSCOC(=O)CO + O (water) → CSCO + O=C(O)CO: hydrolysis of the C(=O)-O bond, 0.086, 0.027
CSCOC(=O)CSC + OO (hydrogen peroxide) → CSCOC(=O)CS(C)=O + O (water): oxidation of the sulfur atom with hydrogen peroxide, -2.209, -2.130
CSCOC(=O)CSC + C (methane) → CCSC + CSCOC=O: exchange of groups with methane, 0.455, 0.334
N#CCC(=O)OCC=O + C (methane) → C#N (hydrogen cyanide) + CCC(=O)OCC=O: exchange of groups with methane, 0.191, 0.164
N#CCC(=O)OCC=O + CO (methanol) → COC(O)COC(=O)CC#N: addition of methanol to the carbonyl group, -0.590, -0.016